Distorted molecules: computed positions (Å), relaxed positions (Å), forces (eV/Å, ±0.009) and work on the way back, half of force times distance (eV); atoms in the order of the SMILES, hydrogens last

C=C[C@H](CCO)OC/C=C/CC#N

28
positions, relaxed positions, forces, work
C 0.033 0.942 -3.254 0.033 0.942 -3.254 1.571 2.777 1.855 0.000
C -0.205 -0.220 -2.648 -0.205 -0.220 -2.648 0.141 0.216 0.199 0.000
C 0.152 -0.501 -1.222 0.152 -0.501 -1.222 0.014 -0.014 0.042 0.000
C 1.134 -1.655 -1.105 1.134 -1.655 -1.105 0.013 -0.020 -0.038 0.000
C 1.562 -1.948 0.324 1.562 -1.948 0.324 -0.001 -0.029 0.002 0.000
O 0.537 -2.546 1.099 0.537 -2.546 1.099 -0.005 0.013 -0.019 0.000
O -1.022 -0.871 -0.478 -1.022 -0.871 -0.478 -0.012 -0.013 0.001 0.000
C -1.911 0.206 -0.249 -1.911 0.206 -0.249 0.004 0.000 0.019 0.000
C -1.530 1.065 0.921 -1.530 1.065 0.921 -0.026 0.025 -0.021 0.000
C -0.585 0.768 1.808 -0.585 0.768 1.808 0.002 0.023 0.023 0.000
C -0.240 1.659 2.969 -0.240 1.659 2.969 -0.012 -0.014 0.006 0.000
C 1.152 2.112 2.892 1.152 2.112 2.892 -0.036 -0.011 0.008 0.000
N 2.253 2.453 2.804 2.253 2.453 2.804 0.030 0.011 -0.005 0.000
H -0.216 1.100 -4.294 -0.216 1.100 -4.294 0.082 0.177 0.042 0.000
H 0.589 1.927 -2.615 0.496 1.763 -2.722 -1.774 -3.155 -2.039 0.450
H -0.673 -1.037 -3.185 -0.673 -1.037 -3.185 -0.009 0.023 -0.057 0.000
H 0.590 0.397 -0.771 0.590 0.397 -0.771 -0.014 -0.009 -0.036 0.000
H 2.015 -1.399 -1.697 2.015 -1.399 -1.697 -0.013 0.000 0.014 0.000
H 0.689 -2.552 -1.545 0.689 -2.552 -1.545 0.010 0.008 0.014 0.000
H 1.912 -1.020 0.792 1.912 -1.020 0.792 0.004 0.006 0.012 0.000
H 2.399 -2.646 0.324 2.399 -2.646 0.324 -0.020 0.019 -0.005 0.000
H -0.291 -2.150 0.804 -0.291 -2.150 0.804 0.012 -0.008 0.011 0.000
H -1.992 0.824 -1.147 -1.992 0.824 -1.147 0.000 0.011 -0.010 0.000
H -2.892 -0.238 -0.075 -2.892 -0.238 -0.075 -0.004 -0.004 0.001 0.000
H -2.095 1.987 1.025 -2.095 1.987 1.025 0.013 -0.022 -0.003 0.000
H -0.017 -0.149 1.721 -0.017 -0.149 1.721 0.011 -0.017 0.001 0.000
H -0.890 2.533 2.993 -0.890 2.533 2.993 0.009 -0.003 -0.003 0.000
H -0.365 1.126 3.913 -0.365 1.126 3.913 0.009 0.010 -0.015 0.000

Sum of the work: 0.450 eV. Energy above the relaxed shape: 0.553 eV

CC(=O)C1=C[C@H](c2ccc(C#N)cc2)C1

26
positions, relaxed positions, forces, work
C -1.566 0.367 4.102 -1.561 0.383 4.062 0.640 0.859 -1.778 0.044
C -1.492 -0.778 3.123 -1.485 -0.790 3.123 0.240 -0.835 -0.525 0.006
O -2.201 -1.775 3.199 -2.199 -1.769 3.238 0.354 0.750 0.060 0.004
C -0.472 -0.710 2.015 -0.497 -0.723 2.032 -1.595 -0.086 1.651 0.035
C 0.394 0.226 1.628 0.406 0.194 1.641 0.462 -0.122 -0.389 0.002
C 0.905 -0.646 0.503 0.933 -0.655 0.498 0.423 0.221 -0.593 0.006
C 0.788 -0.088 -0.890 0.796 -0.099 -0.888 -1.402 0.304 0.197 -0.007
C -0.426 0.520 -1.303 -0.398 0.501 -1.296 1.125 -1.187 1.989 0.034
C -0.546 0.993 -2.555 -0.538 1.005 -2.579 -0.687 1.211 -2.028 0.029
C 0.509 0.939 -3.478 0.528 0.917 -3.477 1.298 -0.987 0.462 0.023
C 0.375 1.448 -4.810 0.391 1.444 -4.804 0.106 -0.539 1.745 0.007
N 0.309 1.878 -5.868 0.280 1.870 -5.875 -0.150 0.618 -1.652 0.005
C 1.741 0.307 -3.087 1.726 0.321 -3.085 -3.099 1.466 -0.179 0.033
C 1.812 -0.158 -1.804 1.851 -0.181 -1.796 2.037 -1.238 0.701 0.057
C -0.131 -1.727 0.967 -0.140 -1.715 0.950 -1.466 0.948 -1.411 0.024
H -0.608 0.475 4.598 -0.608 0.508 4.577 0.076 0.087 0.116 0.000
H -2.343 0.209 4.781 -2.351 0.218 4.787 -1.045 -0.356 1.115 0.006
H -1.785 1.313 3.547 -1.753 1.302 3.505 0.326 -0.675 0.386 0.001
H 0.717 1.199 1.968 0.679 1.180 1.991 -0.207 0.052 0.037 0.004
H 1.914 -0.963 0.673 1.955 -1.003 0.658 0.693 -0.243 0.035 0.019
H -1.237 0.571 -0.586 -1.224 0.573 -0.601 -0.058 0.088 -0.148 0.001
H -1.480 1.468 -2.854 -1.462 1.469 -2.891 0.252 -0.135 -0.054 0.003
H 2.533 0.237 -3.762 2.546 0.256 -3.783 1.074 -0.121 -0.878 0.015
H 2.762 -0.657 -1.517 2.781 -0.643 -1.492 -0.720 0.376 -0.013 -0.004
H 0.229 -2.670 1.306 0.265 -2.665 1.294 0.454 -0.617 0.248 0.005
H -0.945 -1.899 0.198 -0.919 -1.896 0.212 0.869 0.160 0.910 0.018

Sum of the work: 0.370 eV. Energy above the relaxed shape: 0.374 eV

O=C[C@H](/C=C/c1ccco1)C1CC1

25
positions, relaxed positions, forces, work
O 1.381 0.249 3.623 1.369 0.282 3.653 1.429 1.864 3.020 0.067
C 0.913 -0.287 2.701 0.934 -0.311 2.698 -0.753 -1.668 -2.984 0.017
C 1.233 0.131 1.237 1.205 0.064 1.254 -4.359 -5.260 -0.122 0.236
C -0.076 0.622 0.688 -0.064 0.617 0.666 -0.139 -0.560 -1.860 0.021
C -0.709 0.133 -0.422 -0.701 0.101 -0.393 1.492 0.772 2.582 0.031
C -1.924 0.604 -0.966 -1.922 0.628 -0.952 1.056 1.619 2.160 0.036
C -2.616 0.272 -2.023 -2.672 0.235 -2.021 -2.791 -0.016 -1.565 0.077
C -3.805 1.156 -2.093 -3.776 1.139 -2.097 1.829 -2.176 -0.829 0.047
C -3.614 1.938 -1.043 -3.613 2.010 -1.073 -2.162 4.232 1.566 0.128
O -2.484 1.702 -0.318 -2.491 1.718 -0.364 -0.656 -0.726 -1.076 0.021
C 1.710 -1.141 0.491 1.753 -1.141 0.534 1.163 1.267 0.446 0.035
C 2.675 -0.945 -0.675 2.637 -0.938 -0.661 -0.941 -0.996 -0.883 0.008
C 3.153 -1.469 0.645 3.224 -1.429 0.633 2.705 1.814 0.758 0.128
H 0.248 -1.168 2.863 0.283 -1.197 2.829 -0.040 0.174 -0.490 0.005
H 1.962 0.797 1.284 1.963 0.852 1.279 3.136 3.170 0.052 0.089
H -0.513 1.426 1.193 -0.478 1.491 1.156 -0.644 1.219 0.760 0.014
H -0.209 -0.662 -0.865 -0.299 -0.763 -0.907 0.437 -1.310 -1.201 0.072
H -2.470 -0.591 -2.600 -2.458 -0.597 -2.668 0.373 -0.742 -0.781 0.031
H -4.547 1.066 -2.877 -4.577 1.140 -2.814 -0.026 0.469 0.511 0.034
H -4.234 2.881 -0.740 -4.179 2.855 -0.726 1.425 -2.102 -0.337 0.064
H 1.110 -2.018 0.436 1.097 -2.002 0.510 -0.833 -0.208 0.108 0.008
H 2.581 -1.663 -1.526 2.560 -1.638 -1.478 0.119 0.756 0.875 0.029
H 2.833 0.083 -0.977 2.841 0.082 -0.953 0.283 -0.115 0.158 0.003
H 3.538 -2.470 0.717 3.539 -2.460 0.687 -0.355 -0.352 -0.153 0.000
H 3.891 -0.759 1.195 3.825 -0.739 1.208 -1.747 -1.123 -0.713 0.042

Sum of the work: 1.242 eV. Energy above the relaxed shape: 1.249 eV

C=C[C@H](Cl)CCc1ccco1

22
positions, relaxed positions, forces, work
C -1.005 -2.379 2.232 -1.005 -2.379 2.232 -0.029 -0.020 0.022 0.000
C 0.160 -1.742 2.139 0.160 -1.742 2.139 0.043 0.006 0.026 0.000
C 0.588 -1.001 0.920 0.588 -1.001 0.920 -0.015 -0.012 -0.050 0.000
Cl 2.100 -1.768 0.287 2.100 -1.768 0.287 0.010 0.000 -0.006 0.000
C 0.842 0.472 1.192 0.842 0.472 1.192 0.031 0.116 0.050 0.000
C 1.239 1.271 -0.050 1.239 1.271 -0.050 0.327 2.199 0.605 0.000
C 0.217 1.198 -1.122 0.217 1.198 -1.122 0.012 0.097 0.046 0.000
C 0.202 0.653 -2.366 0.202 0.653 -2.366 0.008 0.014 0.013 0.000
C -1.113 0.875 -2.893 -1.113 0.875 -2.893 0.016 -0.016 -0.005 0.000
C -1.796 1.532 -1.927 -1.796 1.532 -1.927 -0.002 0.007 0.033 0.000
O -1.005 1.738 -0.836 -1.005 1.738 -0.836 -0.011 -0.017 -0.031 0.000
H -1.697 -2.405 1.401 -1.697 -2.405 1.401 0.005 0.001 -0.001 0.000
H -1.295 -2.889 3.139 -1.295 -2.889 3.139 0.006 0.017 -0.021 0.000
H 0.854 -1.730 2.973 0.854 -1.730 2.973 -0.021 0.002 -0.017 0.000
H -0.144 -1.121 0.122 -0.144 -1.121 0.122 0.003 0.000 0.011 0.000
H -0.080 0.883 1.607 -0.080 0.883 1.607 -0.004 -0.004 0.004 0.000
H 1.618 0.565 1.954 1.618 0.565 1.954 -0.010 0.000 -0.009 0.000
H 2.178 0.893 -0.450 2.178 0.893 -0.450 0.008 0.091 0.023 0.000
H 1.414 2.417 0.265 1.398 2.312 0.236 -0.376 -2.484 -0.691 0.143
H 1.027 0.151 -2.841 1.027 0.151 -2.841 -0.005 0.004 0.002 0.000
H -1.492 0.586 -3.856 -1.492 0.586 -3.856 -0.001 -0.003 -0.001 0.000
H -2.799 1.909 -1.857 -2.799 1.909 -1.857 0.008 0.003 -0.002 0.000

Sum of the work: 0.143 eV. Energy above the relaxed shape: 0.159 eV